A relaxed molecule: calculated positions (Å); atoms in the order of the SMILES, hydrogens last

# CC(=O)NC/C=C/OS(=O)(=O)O

C1: at (-3.03, 0.42, 0.46)
C2: at (-1.56, 0.13, 0.60)
O3: at (-1.05, -0.83, 0.03)
N4: at (-0.85, 0.98, 1.37)
C5: at (0.58, 0.84, 1.63)
C6: at (1.35, 0.85, 0.34)
C7: at (2.04, -0.22, -0.03)
O8: at (2.58, -0.29, -1.31)
S9: at (1.85, -1.41, -2.20)
O10: at (2.42, -1.28, -3.48)
O11: at (1.88, -2.62, -1.47)
O12: at (0.40, -0.87, -2.27)
H13: at (-3.33, 1.33, 0.98)
H14: at (-3.27, 0.51, -0.59)
H15: at (-3.58, -0.42, 0.86)
H16: at (-1.34, 1.74, 1.81)
H17: at (0.86, 1.67, 2.27)
H18: at (0.77, -0.09, 2.17)
H19: at (1.23, 1.68, -0.33)
H20: at (2.15, -1.12, 0.56)
H21: at (-0.09, -1.00, -1.42)